**Geometry and vibrations, calculated (gas phase, Å, at the energy minimum)**

CC(=O)N(CS[C@@H]1CCCOC1)c1ccccc1, C14H19NO2S

37
CC(=O)N(CS[C@@H]1CCCOC1)c1ccccc1 C14H19NO2S
N -0.427 -0.403 -1.499
C 1.533 0.718 -2.446
C 0.153 0.792 -1.842
H 1.599 -0.050 -3.214
O -1.810 2.831 3.066
H 1.327 -1.365 0.249
H 0.286 3.416 1.473
H -1.590 1.816 0.563
H 2.049 -5.064 -1.801
C -2.131 1.529 2.619
C -0.005 -2.507 -2.647
O -0.420 1.855 -1.666
H -0.314 3.954 3.805
S -1.807 -0.534 0.897
C 0.258 -1.651 -1.581
C 0.168 1.275 1.683
H -2.298 -1.270 -1.273
C -1.321 1.150 1.384
C 1.547 -4.109 -1.740
H 2.264 0.474 -1.676
H 0.753 1.088 0.783
H -1.942 0.800 3.421
C 1.154 -2.029 -0.586
H 0.438 -4.396 -3.557
H 0.442 0.513 2.419
H -2.255 0.510 -1.217
C -1.752 -0.402 -0.909
H -0.225 2.237 4.241
C 1.802 -3.257 -0.671
H 1.507 2.740 2.553
C 0.640 -3.736 -2.726
C -0.445 2.942 3.428
H 1.764 1.692 -2.863
C 0.463 2.664 2.244
H -3.195 1.527 2.395
H -0.708 -2.199 -3.410
H 2.499 -3.550 0.101

Frequencies (harmonic, cm-1): 24, 25, 42, 57, 72, 93, 94, 120, 128, 173, 217, 248, 266, 310, 337, 345, 379, 402, 418, 435, 442, 459, 492, 546, 574, 592, 624, 638, 710, 720, 744, 777, 789, 854, 858, 865, 873, 910, 932, 934, 978, 988, 993, 1008, 1011, 1019, 1029, 1050, 1052, 1058, 1095, 1118, 1133, 1146, 1169, 1174, 1190, 1201, 1230, 1249, 1273, 1299, 1308, 1312, 1325, 1339, 1347, 1351, 1373, 1380, 1394, 1396, 1418, 1429, 1450, 1477, 1482, 1484, 1489, 1490, 1499, 1511, 1536, 1632, 1647, 1726, 2966, 2974, 3019, 3040, 3055, 3075, 3081, 3089, 3096, 3110, 3119, 3128, 3152, 3173, 3182, 3188, 3197, 3204, 3212
Zero-point energy: 8.483 eV
Entropy at 298.15 K (vibrations below 60 cm^-1 counted as 60): 566.3 J/(mol K)
Rotational constants (GHz): 0.743, 0.215, 0.205

CC(=O)N(Cc1cccc(/C=N/O)n1)c1cccc2ccccc12, C19H17N3O2

41
CC(=O)N(Cc1cccc(/C=N/O)n1)c1cccc2ccccc12 C19H17N3O2
C 0.736 0.073 -1.201
C 2.429 -0.568 0.409
C 2.878 1.252 -1.106
H -3.280 -1.317 -0.332
H -2.834 0.387 -0.633
N -1.354 0.718 1.369
H -0.323 -2.141 -3.417
H -0.509 -3.815 -2.826
C 1.598 1.089 -1.693
C -0.086 1.773 -3.292
H 3.527 2.031 -1.484
C -0.570 -0.216 3.440
H -1.936 0.645 -3.231
C -1.794 -1.579 1.900
H -0.416 2.416 -4.095
H 1.829 2.697 -3.111
O -2.034 -3.197 -0.939
N -1.472 -1.035 -1.293
H 4.262 0.580 0.366
C 1.161 1.928 -2.747
H 1.395 3.781 4.732
C -0.147 2.170 2.786
C -1.873 -0.473 1.056
N 0.495 2.406 3.863
H 0.533 -1.520 0.250
H -2.223 -2.520 1.586
C -1.340 -2.379 -1.524
C -0.709 0.838 2.536
O 0.940 3.728 3.889
C -1.132 -1.440 3.114
H -1.051 -2.276 3.793
C 1.186 -0.751 -0.139
H -0.295 2.932 2.028
H 0.691 -2.729 -2.106
C -2.473 -0.589 -0.319
H -0.038 -0.058 4.366
C -0.306 -2.788 -2.542
C -0.949 0.770 -2.806
C 3.286 0.444 -0.078
C -0.553 -0.065 -1.791
H 2.754 -1.199 1.224

Frequencies (harmonic, cm-1): 18, 20, 39, 65, 70, 86, 88, 107, 119, 142, 154, 162, 190, 209, 236, 295, 311, 326, 370, 383, 399, 419, 434, 442, 466, 470, 478, 495, 524, 548, 562, 589, 607, 626, 653, 666, 676, 724, 748, 766, 790, 801, 809, 818, 826, 851, 882, 904, 926, 939, 952, 968, 977, 983, 991, 996, 1002, 1009, 1017, 1018, 1038, 1062, 1072, 1095, 1114, 1141, 1162, 1173, 1179, 1195, 1233, 1242, 1252, 1263, 1278, 1302, 1312, 1325, 1365, 1384, 1393, 1410, 1423, 1427, 1441, 1470, 1473, 1474, 1482, 1490, 1500, 1502, 1550, 1620, 1625, 1635, 1640, 1672, 1679, 1719, 3056, 3084, 3129, 3150, 3151, 3170, 3176, 3179, 3185, 3188, 3191, 3196, 3205, 3206, 3208, 3218, 3840
Zero-point energy: 8.833 eV
Entropy at 298.15 K (vibrations below 60 cm^-1 counted as 60): 622.1 J/(mol K)
Rotational constants (GHz): 0.314, 0.225, 0.167

CC(=O)N(N)[C@@H](Oc1nnsn1)C(F)(F)[N+](=O)[O-], C5H6F2N6O4S

24
CC(=O)N(N)[C@@H](Oc1nnsn1)C(F)(F)[N+](=O)[O-] C5H6F2N6O4S
C 2.224 -2.204 -0.738
H 1.695 -2.786 -1.488
C 0.188 2.198 1.257
N 0.310 -0.667 -0.590
H 2.788 -2.850 -0.075
H 0.736 0.549 -2.100
C 1.267 -1.417 0.105
F -2.044 0.882 -1.519
N 0.869 3.383 1.193
O -2.429 -1.620 -1.622
C -1.933 0.283 -0.342
N 0.962 3.904 2.372
O 1.269 -1.426 1.316
N -0.251 1.785 2.419
S 0.219 2.920 3.474
O -2.791 -1.696 0.528
N 0.517 -0.430 -1.960
H 2.896 -1.533 -1.269
N -2.454 -1.149 -0.500
O 0.018 1.548 0.099
C -0.496 0.217 0.174
F -2.717 0.903 0.527
H -0.512 -0.140 1.202
H -0.332 -0.654 -2.464

Frequencies (harmonic, cm-1): 20, 32, 42, 51, 58, 72, 112, 129, 156, 175, 200, 233, 262, 284, 296, 323, 350, 384, 396, 423, 522, 541, 548, 567, 585, 595, 611, 628, 693, 746, 752, 803, 838, 864, 890, 913, 949, 1000, 1032, 1062, 1065, 1077, 1106, 1226, 1237, 1281, 1315, 1345, 1359, 1376, 1387, 1406, 1413, 1421, 1471, 1483, 1538, 1646, 1699, 1773, 3071, 3134, 3148, 3182, 3482, 3575
Zero-point energy: 4.113 eV
Entropy at 298.15 K (vibrations below 60 cm^-1 counted as 60): 561.6 J/(mol K)
Rotational constants (GHz): 0.571, 0.286, 0.238

CC(=O)N(N)[C@@]12CC[C@@H](F)C[C@@H]1C[C@@H](NCC1CCCCC1)CC2, C19H34FN3O

58
CC(=O)N(N)[C@@]12CC[C@@H](F)C[C@@H]1C[C@@H](NCC1CCCCC1)CC2 C19H34FN3O
H 2.555 1.406 -1.123
C -2.091 -3.459 -0.062
C -3.026 -4.154 -1.057
H 0.022 -3.513 0.454
H -4.035 -3.744 -0.966
C 1.230 2.767 -2.009
C -0.821 0.857 -0.404
C 1.488 1.426 -1.363
H -3.222 -1.642 -0.057
H -0.429 -1.554 0.778
H -0.768 -4.463 -3.671
H -2.419 -3.700 0.952
C 0.696 2.354 0.907
C 2.370 3.360 2.472
H 2.344 0.458 2.072
H -1.549 0.596 2.938
H -1.103 -5.644 -2.416
H -3.091 -5.212 -0.788
C -0.427 2.171 1.959
H 4.510 3.065 2.416
N -1.401 -1.273 0.840
H 1.263 4.845 -1.489
H -2.543 0.434 0.824
N 2.850 1.223 1.644
C 0.479 3.679 0.150
H 3.890 4.193 3.656
H -1.898 -1.633 -1.208
C 0.642 1.185 -0.108
H 2.475 3.862 -0.670
O 1.616 4.289 2.715
H -0.101 -2.802 -1.956
C -0.170 -3.859 -1.680
H -0.543 3.662 -0.238
C -0.667 -3.995 -0.243
H -1.372 1.759 -0.678
H -2.578 -3.011 -2.837
C -0.848 0.717 2.113
H 1.309 0.625 -2.082
H -1.296 2.756 1.649
C -1.114 -4.573 -2.643
N 2.038 2.369 1.574
C 1.439 3.881 -1.015
H -3.212 -4.610 -3.156
F 2.106 2.910 -3.085
H 0.838 -4.269 -1.765
H -0.880 0.189 -1.265
H -0.099 2.599 2.903
C -2.179 -1.941 -0.192
H 0.220 2.816 -2.425
H -0.667 -5.056 0.025
C -2.541 -4.051 -2.503
H 3.133 0.942 0.717
C -1.479 0.183 0.823
H 0.017 0.096 2.365
C 3.720 3.256 3.137
H 1.048 0.290 0.367
H 3.732 2.434 3.850
H 0.537 4.502 0.852

Frequencies (harmonic, cm-1): 12, 18, 32, 52, 72, 82, 94, 115, 150, 153, 162, 173, 188, 201, 217, 240, 252, 265, 302, 317, 332, 336, 364, 374, 386, 390, 406, 424, 426, 452, 458, 468, 487, 501, 526, 553, 560, 585, 605, 614, 615, 654, 688, 749, 777, 788, 797, 821, 843, 854, 860, 882, 884, 891, 898, 934, 937, 943, 951, 967, 994, 997, 1008, 1027, 1036, 1052, 1054, 1060, 1061, 1072, 1074, 1076, 1081, 1110, 1120, 1131, 1132, 1139, 1154, 1165, 1172, 1180, 1184, 1201, 1222, 1227, 1235, 1247, 1269, 1280, 1294, 1296, 1297, 1304, 1306, 1316, 1323, 1329, 1338, 1346, 1355, 1361, 1366, 1369, 1372, 1382, 1386, 1388, 1389, 1391, 1394, 1396, 1404, 1415, 1421, 1424, 1426, 1472, 1479, 1484, 1486, 1489, 1490, 1494, 1496, 1497, 1498, 1505, 1508, 1512, 1517, 1524, 1693, 1726, 2974, 3010, 3014, 3018, 3019, 3021, 3025, 3030, 3031, 3035, 3038, 3040, 3041, 3043, 3048, 3050, 3053, 3062, 3065, 3066, 3072, 3074, 3080, 3081, 3085, 3096, 3104, 3121, 3143, 3157, 3170, 3483, 3502, 3580
Zero-point energy: 14.316 eV
Entropy at 298.15 K (vibrations below 60 cm^-1 counted as 60): 662.1 J/(mol K)
Rotational constants (GHz): 0.401, 0.116, 0.105

CC(=O)N(N)[C@@]12CC[C@@H](F)C[C@H]1C[C@H](NCC1CCCCC1)CC2, C19H34FN3O

58
CC(=O)N(N)[C@@]12CC[C@@H](F)C[C@H]1C[C@H](NCC1CCCCC1)CC2 C19H34FN3O
H -1.557 -0.024 -0.392
H 5.142 1.242 -4.623
H 1.664 -0.210 -4.935
C 0.845 0.541 1.598
H 0.595 -1.569 2.018
H -2.724 -0.867 5.492
H 3.483 1.659 -5.014
H -1.349 -1.870 5.994
H -3.981 -2.910 0.869
H -3.796 -1.144 -0.813
C 3.786 -0.442 -4.681
C 3.822 1.352 -2.916
C 0.346 1.601 0.615
H -1.137 -0.136 5.706
H 3.960 -0.656 -5.736
H 1.721 1.647 -3.152
H 2.146 -1.836 -4.484
N -2.257 0.720 3.347
C 4.102 1.019 -4.378
H -1.439 2.188 1.664
C -3.389 0.470 0.549
H 2.675 0.664 -0.447
C -4.011 -0.870 0.223
H -1.685 -2.257 0.074
C 2.074 -0.440 -2.838
C 2.349 -0.780 -4.299
H -1.650 -2.874 1.718
C 2.114 1.362 -1.073
C -1.172 1.717 0.721
C 2.382 1.024 -2.532
N -1.648 -0.494 2.975
C -3.527 -1.960 1.150
H 0.624 0.885 2.613
H 0.387 -1.122 0.325
H -1.666 1.211 4.005
C -1.865 0.361 0.587
H 1.929 0.445 1.541
H 0.795 2.568 0.889
C -2.005 -2.055 1.100
H 4.498 0.773 -2.277
H -3.782 0.820 1.502
O -0.708 -2.438 3.702
H -3.143 0.534 3.801
N 0.698 1.239 -0.757
H -3.858 -1.730 2.166
H 2.707 -1.065 -2.197
H 1.040 -0.662 -2.573
H 2.498 2.370 -0.850
C -1.654 -1.035 5.373
H 4.467 -1.081 -4.110
C 0.187 -0.812 1.353
C -1.289 -1.393 3.947
F -5.401 -0.761 0.320
H 0.182 1.845 -1.386
C -1.335 -0.741 1.534
H -1.540 2.372 -0.076
H 4.028 2.407 -2.721
H -3.679 1.198 -0.210

Frequencies (harmonic, cm-1): 17, 20, 33, 40, 67, 80, 89, 116, 146, 158, 174, 183, 186, 203, 233, 235, 251, 273, 286, 318, 328, 331, 337, 354, 375, 398, 404, 415, 430, 446, 456, 461, 471, 480, 498, 535, 558, 584, 594, 607, 616, 656, 705, 769, 794, 796, 804, 844, 850, 858, 860, 877, 888, 906, 915, 931, 934, 962, 973, 985, 988, 994, 1006, 1016, 1040, 1051, 1053, 1055, 1057, 1068, 1074, 1094, 1105, 1119, 1130, 1135, 1139, 1141, 1157, 1160, 1166, 1179, 1188, 1206, 1212, 1226, 1240, 1260, 1266, 1287, 1293, 1294, 1298, 1301, 1318, 1319, 1325, 1339, 1341, 1346, 1361, 1366, 1366, 1370, 1373, 1383, 1384, 1386, 1389, 1393, 1399, 1402, 1404, 1409, 1412, 1416, 1422, 1475, 1484, 1486, 1490, 1491, 1492, 1493, 1494, 1497, 1500, 1503, 1510, 1511, 1516, 1518, 1679, 1724, 2929, 2931, 2969, 3002, 3007, 3007, 3014, 3015, 3017, 3020, 3024, 3030, 3034, 3042, 3047, 3050, 3050, 3057, 3061, 3072, 3072, 3077, 3084, 3087, 3096, 3116, 3120, 3123, 3128, 3142, 3169, 3472, 3491, 3562
Zero-point energy: 14.301 eV
Entropy at 298.15 K (vibrations below 60 cm^-1 counted as 60): 664.1 J/(mol K)
Rotational constants (GHz): 0.398, 0.112, 0.102

CC(=O)N(N)[C@@]12CC[C@H](F)C[C@@H]1C[C@@H](NCC1CCCCC1)CC2, C19H34FN3O

58
CC(=O)N(N)[C@@]12CC[C@H](F)C[C@@H]1C[C@@H](NCC1CCCCC1)CC2 C19H34FN3O
C -0.389 -1.687 -0.089
H 2.163 2.582 -5.723
H -2.362 -1.414 0.698
H -0.364 2.750 -4.041
H -1.626 -2.930 1.170
H 1.574 1.861 -1.097
C 0.292 0.809 -4.768
H 2.717 -2.587 3.573
H 1.247 -3.394 2.021
H 0.545 -2.188 0.171
H 3.382 2.898 -3.692
O 0.611 -0.422 4.544
H -0.512 0.440 -4.127
H 1.274 0.022 1.280
H -1.768 2.108 1.675
H -1.724 -1.074 4.354
H 1.605 -0.693 -3.919
H 0.137 0.350 -5.745
H -4.097 -0.672 3.907
C 0.899 -1.449 3.949
H -2.618 1.289 3.831
C -3.013 0.875 2.900
C -0.081 -0.220 -0.342
C -1.425 -1.873 1.013
C 1.648 0.356 -4.217
H 1.957 3.384 -2.803
H 0.485 1.519 0.814
H 0.196 1.665 -2.169
H -0.995 0.268 -0.721
H 2.397 0.402 -5.009
H 1.743 -3.190 4.911
H -2.375 -2.452 3.466
N 0.357 -3.259 2.482
H 0.764 -0.751 -2.090
C 1.161 1.218 -1.876
H -2.483 0.733 0.852
H 3.075 0.851 -2.700
H 2.643 -1.684 5.103
C 2.319 2.690 -3.566
C 0.201 2.344 -4.883
C -2.127 -1.391 3.391
H -3.879 -0.930 2.183
N 0.989 -0.121 -1.330
C 2.121 1.240 -3.062
C -3.383 -0.578 3.089
C -1.019 -1.222 2.340
C 0.319 0.451 0.967
N 0.209 -1.906 2.853
H 1.516 4.053 -5.036
H 0.327 -3.851 3.300
C 1.587 2.976 -4.882
C -0.719 0.274 2.076
H -0.305 0.693 2.989
H -0.752 -2.152 -1.010
F -4.164 1.603 2.595
C -2.010 1.049 1.783
C 2.078 -2.287 4.401
H -0.347 2.623 -5.783

Frequencies (harmonic, cm-1): 15, 22, 38, 52, 63, 82, 86, 120, 140, 152, 169, 180, 188, 206, 230, 235, 250, 265, 282, 286, 299, 309, 336, 347, 364, 395, 412, 425, 430, 455, 466, 471, 485, 495, 515, 528, 556, 590, 610, 627, 628, 661, 681, 772, 783, 787, 814, 820, 830, 839, 867, 875, 884, 890, 921, 930, 939, 954, 975, 982, 991, 1004, 1007, 1019, 1034, 1041, 1052, 1053, 1065, 1071, 1074, 1085, 1100, 1124, 1126, 1133, 1148, 1161, 1168, 1174, 1176, 1186, 1190, 1200, 1218, 1235, 1250, 1261, 1269, 1278, 1286, 1293, 1295, 1304, 1317, 1318, 1326, 1333, 1343, 1350, 1351, 1356, 1362, 1365, 1370, 1379, 1382, 1386, 1387, 1393, 1399, 1407, 1410, 1414, 1416, 1419, 1424, 1475, 1482, 1485, 1491, 1494, 1496, 1497, 1499, 1501, 1504, 1505, 1515, 1519, 1522, 1533, 1677, 1723, 2922, 2938, 3024, 3026, 3027, 3030, 3032, 3034, 3037, 3040, 3042, 3046, 3047, 3048, 3051, 3062, 3064, 3068, 3073, 3076, 3079, 3083, 3084, 3087, 3092, 3092, 3104, 3120, 3122, 3126, 3168, 3492, 3508, 3584
Zero-point energy: 14.322 eV
Entropy at 298.15 K (vibrations below 60 cm^-1 counted as 60): 667.2 J/(mol K)
Rotational constants (GHz): 0.365, 0.115, 0.100